Calculated heats of reaction (gas phase, 298.15 K, from a machine-learned potential, ±0.03 eV)

{"reaction": "CSCC(=O)C=CCC(C)C + water, O → CSCC(O)(O)C=CCC(C)C", "type": "hydration of the carbonyl group", "delta_h_ev": -0.177}
{"reaction": "CSCC(=O)C=CCC(C)C + hydrogen peroxide, OO → CC(C)CC=CC(=O)CS(C)=O + water, O", "type": "oxidation of the sulfur atom with hydrogen peroxide", "delta_h_ev": -2.284}
{"reaction": "CSCC(=O)C=CCC(C)C + water, O → CSCC(=O)CC(O)CC(C)C", "type": "addition of water to the C=C bond", "delta_h_ev": -0.342}
{"reaction": "CSCC(=O)C=CCC(C)C + bromine, BrBr → CSCC(=O)C(Br)C(Br)CC(C)C", "type": "addition of bromine to the C=C bond", "delta_h_ev": -0.906}
{"reaction": "CSCC(=O)C=CCC(C)C + hydrogen bromide, Br → CSCC(=O)CC(Br)CC(C)C", "type": "addition of hydrogen bromide to the C=C bond", "delta_h_ev": -0.651}
{"reaction": "CSCC(=O)C=CCC(C)C + methane, C → C=CCC(C)C + CSCC(C)=O", "type": "exchange of groups with methane", "delta_h_ev": 0.271}
{"reaction": "CSCC(=O)C=CCC(C)C + hydrogen chloride, Cl → CSCC(=O)C(Cl)CCC(C)C", "type": "addition of hydrogen chloride to the C=C bond", "delta_h_ev": -0.497}
{"reaction": "CSCC(=O)C=CCC(C)C + chlorine, ClCl → CSCC(=O)C=CC(Cl)C(C)C + hydrogen chloride, Cl", "type": "chlorination of a saturated carbon", "delta_h_ev": -1.285}
{"reaction": "CSCC(=O)C=CCC1CC1 + hydrogen peroxide, OO → CS(=O)CC(=O)C=CCC1CC1 + water, O", "type": "oxidation of the sulfur atom with hydrogen peroxide", "delta_h_ev": -2.211}
{"reaction": "CSCC(=O)C=CCC1CC1 + hydrogen cyanide, C#N → CSCC(O)(C#N)C=CCC1CC1", "type": "addition of hydrogen cyanide to the carbonyl group", "delta_h_ev": -0.405}
{"reaction": "CSCC(=O)C=CCC1CC1 + chlorine, ClCl → CSC(Cl)C(=O)C=CCC1CC1 + hydrogen chloride, Cl", "type": "chlorination of a saturated carbon", "delta_h_ev": -1.134}
{"reaction": "CSCC(=O)C=CCC1CC1 + hydrogen chloride, Cl → CSCC(=O)C(Cl)CCC1CC1", "type": "addition of hydrogen chloride to the C=C bond", "delta_h_ev": -0.499}
{"reaction": "CSCC(=O)C=CCC1CC1 + hydrogen chloride, Cl → CSCC(=O)CC(Cl)CC1CC1", "type": "addition of hydrogen chloride to the C=C bond", "delta_h_ev": -0.624}
{"reaction": "CSCC(=O)C=CCC1CC1 + methane, C → CC=CCC1CC1 + CSCC=O", "type": "exchange of groups with methane", "delta_h_ev": 0.483}
{"reaction": "CSCC(=O)C=CCC1CC1 + 1,3-butadiene, C=CC=C → CSCC(=O)C1CC=CCC1CC1CC1", "type": "Diels-Alder reaction with 1,3-butadiene", "delta_h_ev": -1.636}
{"reaction": "CSCC(=O)C=CCC1CC1 + water, O → CSCC(=O)CC(O)CC1CC1", "type": "addition of water to the C=C bond", "delta_h_ev": -0.479}
{"reaction": "CSCC(=O)C=CCC=O + hydrogen bromide, Br → CSCC(=O)C(Br)CCC=O", "type": "addition of hydrogen bromide to the C=C bond", "delta_h_ev": -0.693}
{"reaction": "CSCC(=O)C=CCC=O + 1,3-butadiene, C=CC=C → CSCC(=O)C1CC=CCC1CC=O", "type": "Diels-Alder reaction with 1,3-butadiene", "delta_h_ev": -1.679}
{"reaction": "CSCC(=O)C=CCC=O + hydrogen peroxide, OO → CSCC(=O)C=CCC(=O)O + water, O", "type": "oxidation of the C(=O)-H group with hydrogen peroxide", "delta_h_ev": -3.843}
{"reaction": "CSCC(=O)C=CCC=O + methanol, CO → COC(O)(C=CCC=O)CSC", "type": "addition of methanol to the carbonyl group", "delta_h_ev": -0.317}
{"reaction": "CSCC(=O)C=CCC=O + methanol, CO → COC(O)CC=CC(=O)CSC", "type": "addition of methanol to the carbonyl group", "delta_h_ev": -0.604}
{"reaction": "CSCC(=O)C=CCC=O + methane, C → C=CCC=O + CSCC(C)=O", "type": "exchange of groups with methane", "delta_h_ev": 0.236}
{"reaction": "CSCC(=O)C=CCC=O + hydrogen cyanide, C#N → CSCC(O)(C#N)C=CCC=O", "type": "addition of hydrogen cyanide to the carbonyl group", "delta_h_ev": -0.356}
{"reaction": "CSCC(=O)C=CCC=O + hydroxylamine, NO → CSCC(C=CCC=O)=NO + water, O", "type": "oxime formation", "delta_h_ev": -0.500}
{"reaction": "CSCC(=O)C=CCCO + hydroxylamine, NO → CSCC(C=CCCO)=NO + water, O", "type": "oxime formation", "delta_h_ev": -0.488}
{"reaction": "CSCC(=O)C=CCCO + methanol, CO → COC(O)(C=CCCO)CSC", "type": "addition of methanol to the carbonyl group", "delta_h_ev": -0.235}
{"reaction": "CSCC(=O)C=CCCO → CSCC(=O)C=CCC=O + hydrogen, [H][H]", "type": "loss of hydrogen from the alcohol", "delta_h_ev": 0.807}
{"reaction": "CSCC(=O)C=CCCO + chlorine, ClCl → CSCC(=O)C=CCC(O)Cl + hydrogen chloride, Cl", "type": "chlorination of a saturated carbon", "delta_h_ev": -1.440}
{"reaction": "CSCC(=O)C=CCCO + hydrogen, [H][H] → CSCC(=O)CCCCO", "type": "hydrogenation of the C=C bond", "delta_h_ev": -1.288}
{"reaction": "CSCC(=O)C=CCCO + chlorine, ClCl → CSCC(=O)C=CC(Cl)CO + hydrogen chloride, Cl", "type": "chlorination of a saturated carbon", "delta_h_ev": -1.271}
{"reaction": "CSCC(=O)C=CCCO + hydrogen bromide, Br → CSCC(=O)C(Br)CCCO", "type": "addition of hydrogen bromide to the C=C bond", "delta_h_ev": -0.596}
{"reaction": "CSCC(=O)C=CCCO + 1,3-butadiene, C=CC=C → CSCC(=O)C1CC=CCC1CCO", "type": "Diels-Alder reaction with 1,3-butadiene", "delta_h_ev": -1.592}
{"reaction": "CSCC(=O)C=CCCc1ccccc1 + methane, C → C=CCCc1ccccc1 + CSCC(C)=O", "type": "exchange of groups with methane", "delta_h_ev": 0.295}
{"reaction": "CSCC(=O)C=CCCc1ccccc1 + 1,3-butadiene, C=CC=C → CSCC(=O)C1CC=CCC1CCc1ccccc1", "type": "Diels-Alder reaction with 1,3-butadiene", "delta_h_ev": -1.555}
{"reaction": "CSCC(=O)C=CCCc1ccccc1 + nitric acid, O[N+](=O)[O-] → CSCC(=O)C=CCCc1cccc([N+](=O)[O-])c1 + water, O", "type": "nitration of the aromatic ring with nitric acid", "delta_h_ev": -1.429}
{"reaction": "CSCC(=O)C=CCCc1ccccc1 + hydroxylamine, NO → CSCC(C=CCCc1ccccc1)=NO + water, O", "type": "oxime formation", "delta_h_ev": -0.463}
{"reaction": "CSCC(=O)C=CCCc1ccccc1 + chlorine, ClCl → O=C(C=CCCc1ccccc1)CSCCl + hydrogen chloride, Cl", "type": "chlorination of a saturated carbon", "delta_h_ev": -1.137}
{"reaction": "CSCC(=O)C=CCCc1ccccc1 + hydrogen chloride, Cl → CSCC(=O)CC(Cl)CCc1ccccc1", "type": "addition of hydrogen chloride to the C=C bond", "delta_h_ev": -0.631}
{"reaction": "CSCC(=O)C=CCCc1ccccc1 + nitric acid, O[N+](=O)[O-] → CSCC(=O)C=CCCc1ccccc1[N+](=O)[O-] + water, O", "type": "nitration of the aromatic ring with nitric acid", "delta_h_ev": -1.185}
{"reaction": "CSCC(=O)C=CCCc1ccccc1 + chlorine, ClCl → CSCC(=O)C=CCCc1ccccc1Cl + hydrogen chloride, Cl", "type": "chlorination of the aromatic ring", "delta_h_ev": -1.292}
{"reaction": "CSCC(=O)C=CCN + hydrogen chloride, Cl → CSCC(=O)CC(Cl)CN", "type": "addition of hydrogen chloride to the C=C bond", "delta_h_ev": -0.662}
{"reaction": "CSCC(=O)C=CCN + hydrogen chloride, Cl → CSCC(=O)C(Cl)CCN", "type": "addition of hydrogen chloride to the C=C bond", "delta_h_ev": -0.540}
{"reaction": "CSCC(=O)C=CCN + 1,3-butadiene, C=CC=C → CSCC(=O)C1CC=CCC1CN", "type": "Diels-Alder reaction with 1,3-butadiene", "delta_h_ev": -1.636}
{"reaction": "CSCC(=O)C=CCN + methanol, CO → COC(O)(C=CCN)CSC", "type": "addition of methanol to the carbonyl group", "delta_h_ev": -0.287}
{"reaction": "CSCC(=O)C=CCN + water, O → CSCC(O)(O)C=CCN", "type": "hydration of the carbonyl group", "delta_h_ev": -0.130}
{"reaction": "CSCC(=O)C=CCN + methane, C → CC(=O)C=CCN + dimethyl sulfide, CSC", "type": "exchange of groups with methane", "delta_h_ev": 0.142}
{"reaction": "CSCC(=O)C=CCN + methane, C → C=CC(=O)CSC + ethylamine, CCN", "type": "exchange of groups with methane", "delta_h_ev": 0.260}
{"reaction": "CSCC(=O)C=CCN + hydrogen, [H][H] → CSCC(O)C=CCN", "type": "hydrogenation of the C=O bond", "delta_h_ev": -0.559}